Enthalpies of isomers, calculated (isolated molecules, 298.15 K)

C7H11NO (±0.19 kcal/mol)

isomer	ΔH relative to the lowest isomer listed (kcal/mol)
N#C[C@H]1CCC[C@H]1CO	0.0
N#C[C@H]1CCC[C@@H]1CO	0.6

C9H17BN2O4S (±0.3 kcal/mol)

isomer	ΔH relative to the lowest isomer listed (kcal/mol)
CO[C@H]1[C@H](C(N)=O)NC[C@]2(B(O)O)CCS[C@H]12	5.1
CO[C@H]1[C@@H](C(N)=O)NC[C@@]2(B(O)O)CCS[C@H]12	4.7
CO[C@H]1[C@H](C(N)=O)NC[C@]2(B(O)O)CCS[C@@H]12	4.0
CO[C@H]1[C@H](C(N)=O)NC[C@@]2(B(O)O)CCS[C@@H]12	0.0

C17H26N2S (±0.9 kcal/mol)

isomer	ΔH relative to the lowest isomer listed (kcal/mol)
CC[C@H]1CC[C@@H]2SCCC[C@H]2C[C@H]1/C=C/n1cccn1	13.6
C[C@H](Cc1ccc(S)cn1)N1CCCC[C@H]2CCC[C@H]21	0.0

C11H6BF5N2O4 (±0.3 kcal/mol)

isomer	ΔH relative to the lowest isomer listed (kcal/mol)
C#Cc1c(NC=O)c(F)cc(F)c1/C(=N\OB(O)O)C(F)(F)F	0.0
C#Cc1c(NC=O)c(F)cc(F)c1/C(=N/OB(O)O)C(F)(F)F	2.6

C14H21F3N2O2 (±0.3 kcal/mol)

isomer	ΔH relative to the lowest isomer listed (kcal/mol)
O=C(N[C@@H]1CC[C@H](OC(F)(F)F)CC1)[C@H]1CN[C@@H]2CC[C@@H]21	0.0
O=C(N[C@@H]1CC[C@H](OC(F)(F)F)CC1)[C@H]1CN[C@H]2CC[C@H]21	3.8
O=C(N[C@@H]1CC[C@H](OC(F)(F)F)CC1)[C@H]1CN[C@H]2CC[C@@H]21	26.5
O=C(N[C@@H]1CC[C@@H](OC(F)(F)F)CC1)[C@H]1CN[C@H]2CC[C@H]21	3.0

C15H14O2 (±0.3 kcal/mol)

isomer	ΔH relative to the lowest isomer listed (kcal/mol)
CC(=O)Cc1cccc(/C=C\c2ccco2)c1	3.4
CC(=O)Cc1cccc(/C=C/c2ccco2)c1	0.0